Enthalpies of isomers, computed (isolated molecules, 298.15 K):

**C10H11F3OSi (±0.7 kcal/mol)**

isomer,enthalpy above the lowest of these (kcal/mol)
O=C(C[SiH3])Cc1ccc(C(F)(F)F)cc1,0.0
O/C(=C\c1ccc(C(F)(F)F)cc1)C[SiH3],8.5
O/C(=C\[SiH3])Cc1ccc(C(F)(F)F)cc1,9.0

**C4H8F3NO2S (±0.2 kcal/mol)**

isomer,enthalpy above the lowest of these (kcal/mol)
C[S@@](=O)[C@H](N)COC(F)(F)F,0.0
C[S@@](=O)[C@@H](N)COC(F)(F)F,0.4

**C9H15N3O (±0.6 kcal/mol)**

isomer,enthalpy above the lowest of these (kcal/mol)
CC(=O)Nc1nc(C(C)(C)C)c[nH]1,0.0
O[C@@H]1CCN[C@@H]1CCc1ccn[nH]1,40.8
CN(C)c1cccc(N(O)CN)c1,72.8
CN(C)c1ccc(NO)cc1CN,75.5

**C11H13N3O3 (±0.3 kcal/mol)**

isomer,enthalpy above the lowest of these (kcal/mol)
CC(=O)N[C@@H]1CCc2cnccc2[C@@H]1[N+](=O)[O-],0.0
CC(=O)N[C@@H]1CCc2cnccc2[C@H]1[N+](=O)[O-],0.5